# Conformers of F[C@@H]1CC[C@H]2CCCC[C@@H]2N1, calculated (gas phase, atoms numbered as in the SMILES, hydrogens last, from a machine-learned potential, ±0.004 eV)

conformer: shape | ΔE (eV)
1: F1 on C2 equatorial; C6 on C5 equatorial; C9 on C10 equatorial; C4 on C5 equatorial; N11 on C10 equatorial | 0.000
2: F1 on C2 equatorial; C6 on C5 equatorial; C9 on C10 equatorial; C4 on C5 equatorial; N11 on C10 equatorial | 0.047
3: differs in other angles | 0.137
4: differs in other angles | 0.285
5: differs in other angles | 0.318